Calculated positions (Å) and forces (eV/Å, ±0.009), distorted molecules. Atoms in the order of the SMILES, hydrogens last

CC(C)[C@@H]1C[C@H]1/C=C\Br

Energy above the relaxed shape: 3.042 eV

| atom | x (Å) | y (Å) | z (Å) | Fx (eV/Å) | Fy (eV/Å) | Fz (eV/Å) |
| --- | --- | --- | --- | --- | --- | --- |
| C1 | 1.009 | -0.721 | 2.452 | 4.694 | -2.657 | -4.702 |
| C2 | 1.010 | -0.116 | 1.087 | -0.590 | 0.380 | -3.305 |
| C3 | 1.136 | 1.392 | 1.179 | 4.706 | -0.351 | -2.916 |
| C4 | -0.357 | -0.417 | 0.271 | 4.535 | 2.613 | 4.321 |
| C5 | -0.500 | -1.583 | -0.435 | 0.380 | -5.160 | -2.421 |
| C6 | -0.279 | -0.282 | -1.201 | -7.470 | -0.540 | 3.400 |
| C7 | -1.534 | 0.306 | -1.671 | -1.599 | 3.004 | -5.951 |
| C8 | -1.636 | 1.181 | -2.861 | 0.075 | -4.310 | 5.987 |
| Br9 | -0.185 | 1.672 | -3.726 | 2.632 | 1.063 | -1.681 |
| H10 | 0.870 | -1.744 | 2.226 | -0.202 | -1.531 | 0.446 |
| H11 | 0.266 | -0.413 | 2.972 | -4.489 | 2.337 | 3.800 |
| H12 | 2.003 | -0.629 | 2.831 | 0.347 | 0.316 | 0.965 |
| H13 | 1.864 | -0.504 | 0.308 | -1.711 | 0.622 | 2.243 |
| H14 | 0.469 | 1.872 | 1.800 | -1.668 | 1.045 | 1.068 |
| H15 | 1.228 | 1.777 | 0.120 | -0.984 | 0.071 | 1.105 |
| H16 | 2.212 | 1.659 | 1.499 | -1.549 | -0.446 | 0.216 |
| H17 | -1.184 | -0.104 | 0.846 | -0.983 | 0.870 | 0.049 |
| H18 | -1.479 | -2.032 | -0.508 | -0.093 | -0.020 | -0.072 |
| H19 | 0.306 | -2.388 | -0.511 | -0.914 | 1.439 | 0.201 |
| H20 | 0.524 | -0.239 | -1.716 | 5.378 | 0.895 | -3.034 |
| H21 | -2.572 | 0.015 | -1.402 | 1.151 | -0.115 | 0.619 |
| H22 | -2.528 | 1.483 | -3.291 | -1.647 | 0.475 | -0.338 |

Bond to hydrogen, length, relaxed length, force on H away from its neighbour:
C1–H10 1.057 1.090 1.413
C1–H11 0.958 1.092 6.297
C1–H12 1.068 1.091 0.693
C2–H13 1.219 1.096 -2.829
C3–H14 1.030 1.091 2.211
C3–H15 1.131 1.089 -1.091
C3–H16 1.154 1.090 -1.488
C4–H17 1.055 1.086 1.056
C5–H18 1.080 1.080 0.098
C5–H19 1.142 1.080 -1.673
C6–H20 0.955 1.081 6.199
C7–H21 1.111 1.086 -0.895
C8–H22 1.035 1.077 1.698

CN(/C=C/CN)C[SiH3]

Energy above the relaxed shape: 0.463 eV

| atom | x (Å) | y (Å) | z (Å) | Fx (eV/Å) | Fy (eV/Å) | Fz (eV/Å) |
| --- | --- | --- | --- | --- | --- | --- |
| C1 | 0.497 | -2.499 | 0.240 | 1.887 | -0.683 | -2.822 |
| N2 | 0.763 | -1.046 | 0.133 | -0.988 | -2.614 | -0.802 |
| C3 | -0.171 | -0.434 | -0.707 | -0.206 | 2.194 | 1.596 |
| C4 | -0.714 | 0.803 | -0.503 | 0.547 | -1.963 | -0.939 |
| C5 | -1.624 | 1.391 | -1.518 | 0.242 | 0.095 | 0.981 |
| N6 | -2.874 | 1.716 | -0.901 | -1.948 | -0.300 | 0.833 |
| C7 | 1.023 | -0.506 | 1.418 | -0.219 | 2.889 | 0.310 |
| Si8 | 2.422 | 0.802 | 1.190 | 0.001 | -0.646 | -0.045 |
| H9 | -0.310 | -2.833 | 0.831 | -1.344 | 0.245 | 0.858 |
| H10 | 0.359 | -2.938 | -0.812 | 0.085 | 0.715 | 1.424 |
| H11 | 1.388 | -3.006 | 0.628 | -0.040 | 0.254 | -0.011 |
| H12 | -0.473 | -0.984 | -1.562 | 0.050 | -0.558 | -0.604 |
| H13 | -0.485 | 1.384 | 0.354 | 0.148 | 0.426 | 0.576 |
| H14 | -1.748 | 0.737 | -2.343 | 0.219 | -0.734 | -1.049 |
| H15 | -1.192 | 2.313 | -1.840 | 0.273 | 0.685 | -0.561 |
| H16 | -3.505 | 2.199 | -1.542 | 0.239 | -0.273 | 0.256 |
| H17 | -3.365 | 0.864 | -0.551 | 0.639 | 1.028 | -0.524 |
| H18 | 1.469 | -1.214 | 2.073 | 0.153 | -0.909 | 0.412 |
| H19 | 0.090 | -0.102 | 1.902 | 0.741 | -0.295 | -0.201 |
| H20 | 2.593 | 1.564 | 2.428 | 0.136 | 0.108 | 0.270 |
| H21 | 3.692 | 0.032 | 0.872 | -0.611 | 0.384 | 0.157 |
| H22 | 2.134 | 1.765 | 0.119 | -0.005 | -0.048 | -0.116 |

Bond to hydrogen, length, relaxed length, force on H away from its neighbour:
C1–H9 1.055 1.097 1.432
C1–H10 1.148 1.089 -1.588
C1–H11 1.096 1.088 -0.154
C3–H12 1.061 1.084 0.762
C4–H13 1.060 1.082 0.731
C5–H14 1.060 1.096 1.244
C5–H15 1.068 1.092 0.871
N6–H16 1.021 1.011 -0.438
N6–H17 1.044 1.011 -1.315
C7–H18 1.063 1.092 0.924
C7–H19 1.126 1.098 -0.806
Si8–H20 1.464 1.479 0.300
Si8–H21 1.519 1.476 -0.738
Si8–H22 1.469 1.473 0.054

C#C[C@@H]1COC(=O)[C@@H]1CCO

Energy above the relaxed shape: 1.674 eV

| atom | x (Å) | y (Å) | z (Å) | Fx (eV/Å) | Fy (eV/Å) | Fz (eV/Å) |
| --- | --- | --- | --- | --- | --- | --- |
| C1 | 1.997 | 1.121 | 2.540 | -2.953 | -1.085 | -8.452 |
| C2 | 1.562 | 0.963 | 1.340 | 2.834 | 0.824 | 6.581 |
| C3 | 1.304 | 0.820 | -0.057 | -0.079 | -0.705 | -2.068 |
| C4 | 0.458 | 2.008 | -0.630 | 1.224 | -2.562 | -1.143 |
| O5 | -0.166 | 1.442 | -1.839 | 0.645 | 1.711 | 2.072 |
| C6 | -0.265 | 0.108 | -1.694 | 0.793 | 2.641 | 1.372 |
| O7 | -0.813 | -0.464 | -2.532 | -2.085 | -3.330 | -3.074 |
| C8 | 0.357 | -0.384 | -0.455 | 1.215 | 1.294 | 1.518 |
| C9 | -0.617 | -0.660 | 0.670 | -1.673 | -1.647 | 0.370 |
| C10 | -1.788 | -1.595 | 0.187 | 2.818 | -0.317 | -2.627 |
| O11 | -1.322 | -2.720 | -0.690 | -1.938 | -2.159 | 9.963 |
| H12 | 2.257 | 1.250 | 3.502 | 0.669 | 0.333 | 2.601 |
| H13 | 2.293 | 0.684 | -0.643 | -1.519 | 0.483 | 0.914 |
| H14 | 1.127 | 2.740 | -0.931 | 0.882 | 1.605 | -0.704 |
| H15 | -0.187 | 2.378 | 0.113 | -1.382 | 0.283 | 0.538 |
| H16 | 0.936 | -1.246 | -0.709 | 0.147 | -0.693 | 0.124 |
| H17 | -0.092 | -1.145 | 1.494 | 0.174 | -0.075 | -0.191 |
| H18 | -1.105 | 0.206 | 1.155 | 0.396 | 0.039 | -0.657 |
| H19 | -2.354 | -1.983 | 0.969 | -0.651 | -0.906 | 1.302 |
| H20 | -2.414 | -1.039 | -0.453 | -0.952 | 0.899 | -0.512 |
| H21 | -1.162 | -2.438 | -1.473 | 1.432 | 3.370 | -7.926 |

Bond to hydrogen, length, relaxed length, force on H away from its neighbour:
C1–H12 1.005 1.062 2.706
C3–H13 1.158 1.091 -1.817
C4–H14 1.036 1.085 1.908
C4–H15 1.051 1.089 1.328
C8–H16 1.069 1.087 0.609
C9–H17 1.091 1.089 -0.027
C9–H18 1.106 1.093 -0.432
C10–H19 1.040 1.087 1.671
C10–H20 1.054 1.092 1.351
O11–H21 0.847 0.963 8.715

C#CC(=O)/C(=C\C=C)OC

Energy above the relaxed shape: 1.515 eV

| atom | x (Å) | y (Å) | z (Å) | Fx (eV/Å) | Fy (eV/Å) | Fz (eV/Å) |
| --- | --- | --- | --- | --- | --- | --- |
| C1 | 2.987 | 1.453 | 2.112 | 0.796 | 0.656 | 0.086 |
| C2 | 2.198 | 0.696 | 1.596 | 3.663 | 3.217 | 2.181 |
| C3 | 1.326 | -0.216 | 1.186 | -4.709 | -5.225 | -1.973 |
| O4 | 1.344 | -1.433 | 1.506 | 0.503 | 2.117 | -0.117 |
| C5 | 0.228 | 0.262 | 0.269 | -1.457 | -3.251 | -2.957 |
| C6 | -0.671 | -0.597 | -0.503 | 4.514 | 0.521 | 5.142 |
| C7 | -0.885 | -1.990 | -0.250 | 0.946 | 0.211 | 0.530 |
| C8 | -1.851 | -2.633 | -0.892 | -1.751 | -0.217 | -0.530 |
| O9 | 0.412 | 1.510 | -0.148 | 3.624 | -0.677 | 4.034 |
| C10 | -0.384 | 2.107 | -0.972 | -5.239 | 1.314 | -1.207 |
| H11 | 3.747 | 2.136 | 2.497 | -0.811 | -0.639 | -0.317 |
| H12 | -1.349 | -0.114 | -1.049 | -2.391 | 1.752 | -2.491 |
| H13 | -0.231 | -2.499 | 0.469 | -0.460 | 0.281 | -0.468 |
| H14 | -2.071 | -3.648 | -0.591 | -0.049 | -0.098 | -0.426 |
| H15 | -2.568 | -2.111 | -1.586 | 0.944 | -0.653 | 0.732 |
| H16 | -0.155 | 3.131 | -1.017 | 0.472 | 1.303 | -0.072 |
| H17 | -0.344 | 1.695 | -1.935 | 0.010 | -0.648 | -1.697 |
| H18 | -1.493 | 2.049 | -0.637 | 1.395 | 0.038 | -0.449 |

Bond to hydrogen, length, relaxed length, force on H away from its neighbour:
C1–H11 1.092 1.062 -1.076
C6–H12 0.996 1.082 3.845
C7–H13 1.097 1.076 -0.711
C8–H14 1.081 1.079 -0.017
C8–H15 1.126 1.083 -1.355
C10–H16 1.050 1.085 1.376
C10–H17 1.048 1.090 1.814
C10–H18 1.160 1.091 -1.465

C#CC/N=C\C=C\c1ccc(N)cc1

Energy above the relaxed shape: 2.184 eV

| atom | x (Å) | y (Å) | z (Å) | Fx (eV/Å) | Fy (eV/Å) | Fz (eV/Å) |
| --- | --- | --- | --- | --- | --- | --- |
| C1 | 0.342 | -4.231 | -0.994 | 0.037 | -0.204 | -0.201 |
| C2 | -0.492 | -4.141 | -0.098 | 2.140 | -0.113 | -2.301 |
| C3 | -1.393 | -3.921 | 0.998 | -2.871 | -0.256 | -2.108 |
| N4 | -0.765 | -3.507 | 2.168 | 0.824 | 1.216 | 1.888 |
| C5 | -0.296 | -2.316 | 2.204 | 0.543 | 0.702 | 2.613 |
| C6 | -0.273 | -1.284 | 1.236 | -2.622 | -1.541 | -5.224 |
| C7 | 0.147 | -0.053 | 1.403 | 1.231 | 2.425 | 0.186 |
| C8 | 0.259 | 1.073 | 0.452 | -0.179 | 0.520 | -2.024 |
| C9 | 0.714 | 2.364 | 0.838 | -0.103 | -4.780 | 3.176 |
| C10 | 0.961 | 3.339 | 0.011 | -0.127 | 3.432 | -5.006 |
| C11 | 0.669 | 3.210 | -1.399 | -1.475 | 0.422 | -0.776 |
| N12 | 0.630 | 4.351 | -2.313 | 3.907 | -4.393 | 6.792 |
| C13 | 0.146 | 1.922 | -1.875 | 1.790 | 4.522 | 0.491 |
| C14 | -0.006 | 0.967 | -0.982 | -1.489 | -5.411 | 3.132 |
| H15 | 1.084 | -4.365 | -1.830 | -1.401 | 0.251 | 1.591 |
| H16 | -1.937 | -4.851 | 1.160 | 0.121 | -0.186 | 0.290 |
| H17 | -2.246 | -3.241 | 0.612 | 1.297 | -0.477 | 0.700 |
| H18 | 0.104 | -1.888 | 3.189 | -0.321 | -1.236 | -0.994 |
| H19 | -0.750 | -1.516 | 0.150 | 1.205 | 0.311 | 2.590 |
| H20 | 0.579 | 0.173 | 2.361 | 0.096 | 0.221 | 0.537 |
| H21 | 1.027 | 2.475 | 1.869 | -0.305 | 0.126 | 0.190 |
| H22 | 1.235 | 4.312 | 0.381 | 0.292 | 0.159 | 0.010 |
| H23 | 0.701 | 5.197 | -1.900 | 0.059 | 2.964 | 1.038 |
| H24 | 0.200 | 4.212 | -3.087 | -3.366 | -0.702 | -5.925 |
| H25 | -0.122 | 1.816 | -2.882 | -0.269 | -0.196 | -1.225 |
| H26 | -0.442 | -0.077 | -1.324 | 0.985 | 2.224 | 0.562 |

Bond to hydrogen, length, relaxed length, force on H away from its neighbour:
C1–H15 1.126 1.062 -2.135
C3–H16 1.090 1.087 0.141
C3–H17 1.157 1.094 -1.470
C5–H18 1.146 1.089 -1.428
C6–H19 1.209 1.081 -2.863
C7–H20 1.075 1.087 0.564
C9–H21 1.083 1.083 0.106
C10–H22 1.076 1.081 0.221
N12–H23 0.944 1.005 3.115
N12–H24 0.896 1.006 6.840
C13–H25 1.047 1.082 1.266
C14–H26 1.182 1.081 -2.490

CP(C)[C@@H](F)Cc1ccc(C(F)(F)F)cc1

Energy above the relaxed shape: 0.375 eV

| atom | x (Å) | y (Å) | z (Å) | Fx (eV/Å) | Fy (eV/Å) | Fz (eV/Å) |
| --- | --- | --- | --- | --- | --- | --- |
| C1 | -0.354 | 1.206 | -1.560 | 0.841 | 6.068 | -1.080 |
| P2 | 1.378 | 1.691 | -1.195 | 0.001 | 0.075 | -0.024 |
| C3 | 1.265 | 3.474 | -1.620 | 0.063 | -0.004 | 0.034 |
| C4 | 1.340 | 1.884 | 0.653 | 0.016 | 0.003 | 0.001 |
| F5 | 0.149 | 2.477 | 1.097 | -0.010 | 0.007 | 0.010 |
| C6 | 1.566 | 0.600 | 1.441 | 0.006 | 0.017 | 0.016 |
| C7 | 0.594 | -0.495 | 1.104 | -0.019 | -0.017 | -0.013 |
| C8 | -0.724 | -0.441 | 1.560 | 0.012 | 0.037 | 0.004 |
| C9 | -1.641 | -1.415 | 1.194 | -0.028 | -0.029 | -0.001 |
| C10 | -1.242 | -2.463 | 0.371 | -0.008 | -0.019 | 0.007 |
| C11 | -2.239 | -3.493 | -0.068 | 0.025 | -0.007 | -0.010 |
| F12 | -1.675 | -4.694 | -0.242 | -0.011 | 0.021 | 0.007 |
| F13 | -2.809 | -3.162 | -1.237 | -0.007 | 0.002 | -0.003 |
| F14 | -3.230 | -3.642 | 0.817 | 0.003 | -0.003 | -0.001 |
| C15 | 0.071 | -2.539 | -0.081 | -0.016 | -0.018 | -0.003 |
| C16 | 0.980 | -1.558 | 0.289 | 0.022 | 0.033 | -0.007 |
| H17 | -0.490 | 0.274 | -1.393 | -0.900 | -6.342 | 1.158 |
| H18 | -0.523 | 1.389 | -2.621 | 0.010 | 0.097 | -0.002 |
| H19 | -1.066 | 1.789 | -0.978 | 0.035 | 0.091 | -0.043 |
| H20 | 0.438 | 3.961 | -1.105 | -0.014 | -0.003 | -0.005 |
| H21 | 1.122 | 3.568 | -2.695 | -0.010 | 0.007 | -0.017 |
| H22 | 2.197 | 3.976 | -1.362 | -0.017 | -0.004 | -0.004 |
| H23 | 2.138 | 2.589 | 0.900 | 0.004 | -0.006 | -0.006 |
| H24 | 2.584 | 0.267 | 1.238 | -0.008 | 0.001 | 0.005 |
| H25 | 1.504 | 0.849 | 2.503 | -0.002 | -0.004 | -0.014 |
| H26 | -1.034 | 0.378 | 2.195 | 0.003 | -0.009 | -0.005 |
| H27 | -2.660 | -1.368 | 1.549 | 0.016 | 0.005 | -0.002 |
| H28 | 0.380 | -3.362 | -0.709 | -0.006 | 0.003 | 0.000 |
| H29 | 2.001 | -1.612 | -0.067 | -0.005 | 0.000 | 0.001 |

Bond to hydrogen, length, relaxed length, force on H away from its neighbour:
C1–H17 0.957 1.087 6.509
C1–H18 1.090 1.090 0.017
C1–H19 1.089 1.089 0.003
C3–H20 1.089 1.089 0.007
C3–H21 1.089 1.089 0.019
C3–H22 1.090 1.090 -0.017
C4–H23 1.093 1.093 -0.002
C6–H24 1.090 1.090 -0.009
C6–H25 1.093 1.093 -0.014
C8–H26 1.082 1.082 -0.011
C9–H27 1.080 1.080 -0.016
C15–H28 1.080 1.080 -0.004
C16–H29 1.083 1.083 -0.005

C#CC[C@@H]1CC[C@@H](C(=C)C)C1=O

Energy above the relaxed shape: 8.421 eV

| atom | x (Å) | y (Å) | z (Å) | Fx (eV/Å) | Fy (eV/Å) | Fz (eV/Å) |
| --- | --- | --- | --- | --- | --- | --- |
| C1 | 1.240 | 3.249 | 1.626 | -11.766 | -5.006 | -2.982 |
| C2 | 0.081 | 2.740 | 1.269 | 5.984 | 3.812 | 2.622 |
| C3 | -1.335 | 2.248 | 1.267 | 3.523 | 2.199 | -6.765 |
| C4 | -1.256 | 0.885 | 0.911 | 2.987 | -6.788 | -0.336 |
| C5 | -0.475 | -0.102 | 1.862 | -10.681 | -3.460 | -1.442 |
| C6 | -0.044 | -1.225 | 1.014 | 0.826 | -4.110 | -1.003 |
| C7 | 0.289 | -0.560 | -0.449 | 11.866 | -10.725 | 7.215 |
| C8 | 0.591 | -1.607 | -1.403 | -0.602 | 3.287 | -5.750 |
| C9 | 0.028 | -2.802 | -1.551 | 3.356 | -0.492 | -4.928 |
| C10 | 1.217 | -0.778 | -2.697 | 7.030 | -11.226 | 3.488 |
| C11 | -0.546 | 0.366 | -0.436 | -8.599 | 14.378 | -3.110 |
| O12 | -0.722 | 1.106 | -1.437 | -0.503 | -0.992 | 0.883 |
| H13 | 2.124 | 3.599 | 1.775 | 4.949 | 1.898 | 0.727 |
| H14 | -1.922 | 2.710 | 0.421 | 0.673 | 0.199 | 0.929 |
| H15 | -1.761 | 2.428 | 2.113 | -2.647 | 0.983 | 5.207 |
| H16 | -2.178 | 0.409 | 0.875 | -2.121 | -0.534 | -0.300 |
| H17 | 0.270 | 0.242 | 2.232 | 8.895 | 4.903 | 4.725 |
| H18 | -1.239 | -0.380 | 2.748 | 1.880 | 0.240 | -1.801 |
| H19 | 0.859 | -2.031 | 1.478 | -2.640 | 2.617 | -1.402 |
| H20 | -0.919 | -1.864 | 0.706 | 0.699 | 0.187 | 0.833 |
| H21 | 1.459 | -0.172 | -0.137 | -2.964 | -0.016 | -0.940 |
| H22 | 0.352 | -3.441 | -2.581 | -1.200 | 1.742 | 3.144 |
| H23 | -0.216 | -3.278 | -0.707 | -1.703 | -2.187 | 2.691 |
| H24 | 0.742 | -0.063 | -2.997 | -5.268 | 8.239 | -2.460 |
| H25 | 2.310 | -0.582 | -2.390 | -1.690 | 0.316 | -0.471 |
| H26 | 1.342 | -1.472 | -3.597 | -0.283 | 0.538 | 1.227 |

Bond to hydrogen, length, relaxed length, force on H away from its neighbour:
C1–H13 0.962 1.062 5.349
C3–H14 1.129 1.090 -0.965
C3–H15 0.964 1.091 5.922
C4–H16 1.038 1.095 2.139
C5–H17 0.900 1.092 11.178
C5–H18 1.202 1.088 -2.577
C6–H19 1.296 1.087 -3.968
C6–H20 1.126 1.092 -0.877
C7–H21 1.272 1.100 -2.963
C9–H22 1.255 1.082 -3.778
C9–H23 0.999 1.079 3.731
C10–H24 0.909 1.088 10.042
C10–H25 1.152 1.091 -1.675
C10–H26 1.143 1.088 -1.323